Bonds broken and formed (computed, isolated molecules, 298.15 K, bond dissociation enthalpies in kcal/mol, ±0.4 kcal/mol):

CCCC (butane) + BrBr (bromine) → Br (hydrogen bromide) + CCCCBr: ΔH -11.2 kcal/mol
  broken: H-C in CCCC (butane) 101.3, Br-Br in BrBr (bromine) 46.0
  formed: H-Br in Br (hydrogen bromide) 87.2, C-Br in CCCCBr 71.3